## Electron affinities of radicals, computed (isolated molecules, 298.15 K, ±0.019 eV)

{"radical": "[O]CC(Cl)C1CC1", "anion": "[O-]CC(Cl)C1CC1", "electron_affinity_ev": 2.345}